# Computed conformers of C[Si](C)(C)c1cc(C(=O)Oc2ccccc2)ccn1 (gas phase, atoms numbered as in the SMILES, hydrogens last, machine-learned potential, ±0.4 kJ/mol)

conformer: shape | relative energy (kJ/mol)
1: C1-Si2-C5-C6 123°; C6-C7-C8-O9 178°; C7-C8-O10-C11 179°; C8-O10-C11-C12 -62° | 0.0
2: C1-Si2-C5-C6 -5°; C6-C7-C8-O9 -180°; C7-C8-O10-C11 -179°; C8-O10-C11-C12 59° | 0.1
3: C1-Si2-C5-C6 119°; C6-C7-C8-O9 4°; C7-C8-O10-C11 180°; C8-O10-C11-C12 67° | 0.2
4: C1-Si2-C5-C6 1°; C6-C7-C8-O9 -179°; C7-C8-O10-C11 -180°; C8-O10-C11-C12 -102° | 0.3
5: C1-Si2-C5-C6 177°; C6-C7-C8-O9 1°; C7-C8-O10-C11 180°; C8-O10-C11-C12 -118° | 4.0